# Calculated bonds broken and formed (isolated molecules, 298.15 K, bond dissociation enthalpies in kcal/mol, ±0.6 kcal/mol)

CC(=O)NC1CC(C(C)C)CO1 + Cl → CC(=O)NC1CC(C(C)(C)Cl)CO1 + [H][H]
Broken: C-H in CC(=O)NC1CC(C(C)C)CO1 97.8, Cl-H in Cl 103.0
Formed: C-Cl in CC(=O)NC1CC(C(C)(C)Cl)CO1 85.2, H-H in [H][H] 104.1
ΔH = 200.8 - 189.3 = 11.5 kcal/mol

CC(=O)NC1CC(C(F)(F)F)CO1 + S → CC(=O)NC1CC(S)CO1 + FC(F)F
Broken: C-C in CC(=O)NC1CC(C(F)(F)F)CO1 99.2, S-H in S 90.9
Formed: C-S in CC(=O)NC1CC(S)CO1 73.3, C-H in FC(F)F 106.6
ΔH = 190.1 - 179.9 = 10.2 kcal/mol

CC(=O)NC1CC(C=O)CO1 + ClCl → Cl + CC(=O)NC1(Cl)CC(C=O)CO1
Broken: H-C in CC(=O)NC1CC(C=O)CO1 93.9, Cl-Cl in ClCl 57.8
Formed: H-Cl in Cl 103.0, C-Cl in CC(=O)NC1(Cl)CC(C=O)CO1 80.5
ΔH = 151.7 - 183.5 = -31.8 kcal/mol

CC(=O)NC1COC(Br)C1 + S → CC(=O)NC1COC(S)C1 + Br
Broken: C-Br in CC(=O)NC1COC(Br)C1 69.9, S-H in S 90.9
Formed: C-S in CC(=O)NC1COC(S)C1 71.8, Br-H in Br 87.2
ΔH = 160.8 - 159.0 = 1.8 kcal/mol